Reaction thermochemistry (computed, isolated molecules, 298.15 K, ±0.02 to 0.05 eV)

| reaction | type | heat of reaction (eV) |
| --- | --- | --- |
| C=CC(NCC(Cl)C=O)Oc1ccccc1 = C=CC(NC=CC=O)Oc1ccccc1 + Cl | reverse of the addition of hydrogen chloride to the C=C bond | -0.046 |
| O=CC=CNC(Oc1ccccc1)C(Br)CBr = C=CC(NC=CC=O)Oc1ccccc1 + BrBr | reverse of the addition of bromine to the C=C bond | 1.165 |
| COC=O + Cc1cc(S)n[nH]1 = COC(=O)c1cc(S)n[nH]1 + C | reverse of the exchange of groups with methane | -0.379 |
| O=C(OCCl)c1cc(S)n[nH]1 + Cl = COC(=O)c1cc(S)n[nH]1 + ClCl | reverse of the chlorination of a saturated carbon | 1.192 |
| CSCC(C)(C)C=NO + O = CSCC(C)(C)C=O + NO | reverse of the oxime formation | 0.531 |
| CSCC(C)(C)C(O)C#N = CSCC(C)(C)C=O + C#N | reverse of the addition of hydrogen cyanide to the carbonyl group | 0.693 |
| C#Cc1cc(SC)ncc1Cl + Cl = C#Cc1ccnc(SC)c1 + ClCl | reverse of the chlorination of the aromatic ring | 1.181 |
| C#Cc1cc(Cl)nc(SC)c1 + Cl = C#Cc1ccnc(SC)c1 + ClCl | reverse of the chlorination of the aromatic ring | 1.322 |
| C[Si](C)(C)C1CC(NS(=O)(=O)c2nc3ccncc3[nH]2)CC1Cl + Cl = C[Si](C)(C)C1CCC(NS(=O)(=O)c2nc3ccncc3[nH]2)C1 + ClCl | reverse of the chlorination of a saturated carbon | 1.326 |
| C[Si](C)(C)C1CCC(NS(=O)(=O)c2nc3ccncc3[nH]2)C1Cl + Cl = C[Si](C)(C)C1CCC(NS(=O)(=O)c2nc3ccncc3[nH]2)C1 + ClCl | reverse of the chlorination of a saturated carbon | 1.384 |
| CC1C=CC(B(O)O)CC1 = CC1C=CC(B(O)O)C=C1 + [H][H] | reverse of the hydrogenation of the C=C bond | 1.136 |
| CC1C=CC(B(O)O)C(Br)C1Br = CC1C=CC(B(O)O)C=C1 + BrBr | reverse of the addition of bromine to the C=C bond | 1.184 |
| CC1COC1=O + CCC = CC(C)C1COC1=O + C | reverse of the exchange of groups with methane | -0.219 |
| CC(C)(Cl)C1COC1=O + Cl = CC(C)C1COC1=O + ClCl | reverse of the chlorination of a saturated carbon | 1.409 |
| C=C1CCC(Cc2ccccc2)CC1 + O = OCC1CCC(Cc2ccccc2)CC1 | reverse of the loss of water | -0.291 |
| O=[N+]([O-])c1cccc(CC2CCC(CO)CC2)c1 + O = OCC1CCC(Cc2ccccc2)CC1 + O[N+](=O)[O-] | reverse of the nitration of the aromatic ring with nitric acid | 1.354 |
| CCc1ccc(F)cc1 + COC(O)CC#N = COC(O)(CC#N)Cc1ccc(F)cc1 + C | reverse of the exchange of groups with methane | -0.346 |
| COC(O)(Cc1ccc(F)cc1)C(Cl)C#N + Cl = COC(O)(CC#N)Cc1ccc(F)cc1 + ClCl | reverse of the chlorination of a saturated carbon | 0.898 |
| CC + CC(=O)OC[Si](C)(C)C = CC(=O)OC(C)[Si](C)(C)C + C | reverse of the exchange of groups with methane | -0.216 |
| CC(=O)O + CC(O)[Si](C)(C)C = CC(=O)OC(C)[Si](C)(C)C + O | reverse of the hydrolysis of the C(=O)-O bond | -0.218 |
| CS(=O)(=O)c1cc2c([N+](=O)[O-])cccc2o1 + O = CS(=O)(=O)c1cc2ccccc2o1 + O[N+](=O)[O-] | reverse of the nitration of the aromatic ring with nitric acid | 1.235 |
| O=S(=O)(CCl)c1cc2ccccc2o1 + Cl = CS(=O)(=O)c1cc2ccccc2o1 + ClCl | reverse of the chlorination of a saturated carbon | 0.985 |
| CCl + COC(C)(C)C = COC(C)(C)CCl + C | reverse of the exchange of groups with methane | -0.173 |
| CC(C)(CCl)OCCl + Cl = COC(C)(C)CCl + ClCl | reverse of the chlorination of a saturated carbon | 1.358 |